# Reaction energies, calculated (gas phase, 298.15 K, ±0.03 eV)

{"reaction": "C#CCC(=O)OCCCCl = C#CCC(=O)OCC=C + Cl", "delta_h_ev": 0.728, "delta_g_ev": 0.247}
{"reaction": "C#CCC(=O)OCC(Br)CBr = C#CCC(=O)OCC=C + BrBr", "delta_h_ev": 1.267, "delta_g_ev": 0.738}
{"reaction": "C#CCC(=O)OCC(C)Br = C#CCC(=O)OCC=C + Br", "delta_h_ev": 0.879, "delta_g_ev": 0.396}
{"reaction": "C#C + C=CCOC(=O)CC = C#CCC(=O)OCC=C + C", "delta_h_ev": -0.155, "delta_g_ev": -0.150}
{"reaction": "CC(=O)OC(Br)C1CC=CCC1 = C=CC(Br)OC(C)=O + C=CC=C", "delta_h_ev": 1.811, "delta_g_ev": 1.168}
{"reaction": "C=CC(Br)OC(=O)CCl + Cl = C=CC(Br)OC(C)=O + ClCl", "delta_h_ev": 0.966, "delta_g_ev": 0.926}
{"reaction": "CCC(Br)OC(C)=O = C=CC(Br)OC(C)=O + [H][H]", "delta_h_ev": 1.411, "delta_g_ev": 1.037}
{"reaction": "CC(=O)OC(Br)C(C)Br = C=CC(Br)OC(C)=O + Br", "delta_h_ev": 0.857, "delta_g_ev": 0.378}
{"reaction": "CC(=O)OC(C#N)C(C)Br = C=CC(C#N)OC(C)=O + Br", "delta_h_ev": 0.820, "delta_g_ev": 0.343}
{"reaction": "CC(=O)OC(C#N)C(Br)CBr = C=CC(C#N)OC(C)=O + BrBr", "delta_h_ev": 1.185, "delta_g_ev": 0.676}
{"reaction": "CC(=O)OC(C#N)CCO = C=CC(C#N)OC(C)=O + O", "delta_h_ev": 0.485, "delta_g_ev": 0.006}
{"reaction": "CC(=O)OC(C#N)CCBr = C=CC(C#N)OC(C)=O + Br", "delta_h_ev": 0.810, "delta_g_ev": 0.331}
{"reaction": "C=CC(OC(C)=O)C(C)O = C=CC(C=C)OC(C)=O + O", "delta_h_ev": 0.605, "delta_g_ev": 0.112}
{"reaction": "C=CC(O)C=C + CC(=O)O = C=CC(C=C)OC(C)=O + O", "delta_h_ev": -0.123, "delta_g_ev": -0.072}
{"reaction": "C=CC(C=C)OC(=O)CCl + Cl = C=CC(C=C)OC(C)=O + ClCl", "delta_h_ev": 0.998, "delta_g_ev": 0.961}
{"reaction": "C=CC + C=CCOC(C)=O = C=CC(C=C)OC(C)=O + C", "delta_h_ev": -0.185, "delta_g_ev": -0.095}